## Heats of reaction (calculated, isolated molecules, 298.15 K, ±1.8 to 4 kJ/mol)

| reaction | type | ΔH (kJ/mol) |
| --- | --- | --- |
| CNCc1cccs1 -> CN=Cc1cccs1 + hydrogen, [H][H] | reverse of the hydrogenation of the C=N bond | 68.7 |
| C=CC(C=O)C(C)Cl + hydrogen chloride, Cl -> C=CC(C=O)CC + chlorine, ClCl | reverse of the chlorination of a saturated carbon | 125.9 |
| NCC(O)Cl + hydrogen chloride, Cl -> NCC(Cl)Cl + water, O | reverse of the exchange of chlorine for hydroxyl | 12.7 |
| CN(CCl)c1nccc(Br)n1 + hydrogen chloride, Cl -> CN(C)c1nccc(Br)n1 + chlorine, ClCl | reverse of the chlorination of a saturated carbon | 131.9 |
| CC(Cl)OC(=O)c1ccc(F)cc1Cl + hydrogen chloride, Cl -> CCOC(=O)c1ccc(F)cc1Cl + chlorine, ClCl | reverse of the chlorination of a saturated carbon | 126.9 |
| CCC(=O)CC(O)CO -> CCC(=O)C=CCO + water, O | reverse of the addition of water to the C=C bond | 54.1 |
| ClC1CN(CCCc2ncn[nH]2)CC2CCCCC12 + hydrogen chloride, Cl -> c1n[nH]c(CCCN2CCC3CCCCC3C2)n1 + chlorine, ClCl | reverse of the chlorination of a saturated carbon | 109.2 |
| CC[SiH3] + COC(OC)P(C)C -> COC(C[SiH3])(OC)P(C)C + methane, C | reverse of the exchange of groups with methane | -21.4 |